# Reaction energies (calculated, gas phase, 298.15 K, ±0.4 to 1 kcal/mol)

| reaction | type | heat of reaction (kcal/mol) |
| --- | --- | --- |
| Cc1ccc(C2C=CC(C=O)C=C2)cc1 + [H][H] → Cc1ccc(C2C=CC(CO)C=C2)cc1 | hydrogenation of the C=O bond | -18.6 |
| Cc1ccc(C2C=CC(C=O)C=C2)cc1 + ClCl → O=CC1C=CC(c2ccc(CCl)cc2)C=C1 + Cl | chlorination of a saturated carbon | -27.2 |
| Cc1ccc(C2C=CC(C=O)C=C2)cc1 + ClCl → Cc1ccc(C2C=CC(C=O)C=C2)cc1Cl + Cl | chlorination of the aromatic ring | -30.3 |
| Cc1ccc(C2C=CC(C=O)C=C2)cc1 + C#N → Cc1ccc(C2C=CC(C(O)C#N)C=C2)cc1 | addition of hydrogen cyanide to the carbonyl group | -15.3 |
| Cc1ccc(C2C=CC(C=O)C=C2)cc1 + ClCl → Cc1ccc(C2C=CC(C=O)C=C2)c(Cl)c1 + Cl | chlorination of the aromatic ring | -29.7 |
| Cc1ccc(C2C=CC(C=O)C=C2)cc1 + CN → CN=CC1C=CC(c2ccc(C)cc2)C=C1 + O | imine formation with methylamine | -5.2 |
| Cc1ccc(C2C=CC(C=O)C=C2)cc1 + Br → Cc1ccc(C2C=CC(C=O)CC2Br)cc1 | addition of hydrogen bromide to the C=C bond | -16.7 |
| Cc1ccc(C2C=CC(C=O)C=C2)cc1 + NO → Cc1ccc(C2C=CC(C=NO)C=C2)cc1 + O | oxime formation | -13.0 |
| CCCC(=O)N(C)CC(C)C + ClCl → CC(C)CN(C)C(=O)CC(C)Cl + Cl | chlorination of a saturated carbon | -31.6 |
| CCCC(=O)N(C)CC(C)C + O → CCCC(=O)O + CNCC(C)C | hydrolysis of the C(=O)-N bond | 5.9 |
| CCCC(=O)N(C)CC(C)C + C → CC + CCCC(=O)N(C)CCC | exchange of groups with methane | 4.5 |
| CCCC(=O)N(C)CC(C)C + C → CC + CCC(=O)N(C)CC(C)C | exchange of groups with methane | 2.6 |
| CCCC(=O)N(C)CC(C)C + ClCl → CCCC(=O)N(C)C(Cl)C(C)C + Cl | chlorination of a saturated carbon | -32.2 |
| OCc1cc(-c2cccs2)no1 + C → CO + Cc1cc(-c2cccs2)no1 | exchange of groups with methane | 2.0 |
| OCc1cc(-c2cccs2)no1 + ClCl → OCc1cc(-c2sccc2Cl)no1 + Cl | chlorination of the aromatic ring | -27.1 |
| OCc1cc(-c2cccs2)no1 → O=Cc1cc(-c2cccs2)no1 + [H][H] | loss of hydrogen from the alcohol | 17.6 |
| OCc1cc(-c2cccs2)no1 + O[N+](=O)[O-] → O=[N+]([O-])c1c(-c2cccs2)noc1CO + O | nitration of the aromatic ring with nitric acid | -24.4 |
| OCc1cc(-c2cccs2)no1 + ClCl → OC(Cl)c1cc(-c2cccs2)no1 + Cl | chlorination of a saturated carbon | -30.9 |
| OCc1cc(-c2cccs2)no1 + ClCl → OCc1cc(-c2cc(Cl)cs2)no1 + Cl | chlorination of the aromatic ring | -27.4 |
| OCc1cc(-c2cccs2)no1 + O[N+](=O)[O-] → O=[N+]([O-])c1ccc(-c2cc(CO)on2)s1 + O | nitration of the aromatic ring with nitric acid | -26.2 |
| C=CCCSSCC(=O)O → C=CCCSSC + O=C=O | loss of carbon dioxide | -8.8 |
| C=CCCSSCC(=O)O + C → C=C + CCCSSCC(=O)O | exchange of groups with methane | 4.3 |
| C=CCCSSCC(=O)O + C → C=CCCSSCC + O=CO | exchange of groups with methane | 6.4 |
| C=CCCSSCC(=O)O + [H][H] → CCCCSSCC(=O)O | hydrogenation of the C=C bond | -30.5 |
| C=CCCSSCC(=O)O + ClCl → C=CCC(Cl)SSCC(=O)O + Cl | chlorination of a saturated carbon | -28.8 |
| C=CCCSSCC(=O)O + O → O=C(O)CSSCCCCO | addition of water to the C=C bond | -8.7 |
| C=CCCSSCC(=O)O + [H][H] → C=CCCS + O=C(O)CS | cleavage of the disulfide with hydrogen | -4.8 |
| C=CCCSSCC(=O)O + Br → CC(Br)CCSSCC(=O)O | addition of hydrogen bromide to the C=C bond | -21.5 |
| ClC1CCC1 + O → OC1CCC1 + Cl | exchange of chlorine for hydroxyl | 5.1 |
| ClC1CCC1 + [H][H] → CCC(C)Cl | opening of the four-membered ring with hydrogen | -36.3 |
| ClC1CCC1 + ClCl → ClC1CCC1Cl + Cl | chlorination of a saturated carbon | -31.0 |
| ClC1CCC1 + ClCl → ClC1CC(Cl)C1 + Cl | chlorination of a saturated carbon | -30.4 |
| ClC1CCC1 + [H][H] → CCCCCl | opening of the four-membered ring with hydrogen | -32.9 |
| ClC1CCC1 → C1=CCC1 + Cl | loss of hydrogen chloride | 20.5 |
| CCCCc1cccc(C)c1 + ClCl → Cc1cccc(CCC(C)Cl)c1 + Cl | chlorination of a saturated carbon | -32.2 |
| CCCCc1cccc(C)c1 + O[N+](=O)[O-] → CCCCc1cc(C)cc([N+](=O)[O-])c1 + O | nitration of the aromatic ring with nitric acid | -31.5 |
| CCCCc1cccc(C)c1 + ClCl → CCCCc1cccc(C)c1Cl + Cl | chlorination of the aromatic ring | -30.8 |
| CCCCc1cccc(C)c1 + ClCl → CCC(Cl)Cc1cccc(C)c1 + Cl | chlorination of a saturated carbon | -32.3 |
| CCCCc1cccc(C)c1 + O[N+](=O)[O-] → CCCCc1cc(C)ccc1[N+](=O)[O-] + O | nitration of the aromatic ring with nitric acid | -28.9 |
| CCCCc1cccc(C)c1 + ClCl → CCCCc1cc(C)ccc1Cl + Cl | chlorination of the aromatic ring | -30.2 |
| CCCCc1cccc(C)c1 + C → CCCC + Cc1cccc(C)c1 | exchange of groups with methane | 3.0 |
| CCCCc1cccc(C)c1 + C → CC + CCCc1cccc(C)c1 | exchange of groups with methane | 2.7 |
| CC1(N)NC1Cl + ClCl → NC1(CCl)NC1Cl + Cl | chlorination of a saturated carbon | -27.9 |
| CC1(N)NC1Cl + O → CC1(N)NC1O + Cl | exchange of chlorine for hydroxyl | 0.5 |
| CC1(N)NC1Cl + ClCl → CC1(N)NC1(Cl)Cl + Cl | chlorination of a saturated carbon | -26.7 |
| CSc1ncccc1F + O[N+](=O)[O-] → CSc1ncc([N+](=O)[O-])cc1F + O | nitration of the aromatic ring with nitric acid | -27.9 |
| CSc1ncccc1F + ClCl → Fc1cccnc1SCCl + Cl | chlorination of a saturated carbon | -25.7 |
| CSc1ncccc1F + ClCl → CSc1nccc(Cl)c1F + Cl | chlorination of the aromatic ring | -26.6 |
| CSc1ncccc1F + OO → CS(=O)c1ncccc1F + O | oxidation of the sulfur atom with hydrogen peroxide | -43.1 |
| CSc1ncccc1F + O[N+](=O)[O-] → CSc1nc([N+](=O)[O-])ccc1F + O | nitration of the aromatic ring with nitric acid | -28.6 |
| CSc1ncccc1F + ClCl → CSc1nc(Cl)ccc1F + Cl | chlorination of the aromatic ring | -29.9 |
| COC1(C(=O)O)CCOC(Br)C1 + N → COC1(C(=O)O)CCOC(N)C1 + Br | exchange of bromine for amino | -2.9 |
| COC1(C(=O)O)CCOC(Br)C1 + CN → CNC(=O)C1(OC)CCOC(Br)C1 + O | condensation of the acid with methylamine | -10.4 |
| COC1(C(=O)O)CCOC(Br)C1 + CO → COC(=O)C1(OC)CCOC(Br)C1 + O | esterification with methanol | -6.4 |
| COC1(C(=O)O)CCOC(Br)C1 + C → COC1(C)CCOC(Br)C1 + O=CO | exchange of groups with methane | 3.6 |
| COC1(C(=O)O)CCOC(Br)C1 + ClCl → COC1(C(=O)O)CCOC(Br)C1Cl + Cl | chlorination of a saturated carbon | -26.4 |
| COC1(C(=O)O)CCOC(Br)C1 → COC1(C(=O)O)C=COCC1 + Br | loss of hydrogen bromide | 13.4 |
| COC1(C(=O)O)CCOC(Br)C1 + ClCl → O=C(O)C1(OCCl)CCOC(Br)C1 + Cl | chlorination of a saturated carbon | -29.4 |
| COC1(C(=O)O)CCOC(Br)C1 → COC1CCOC(Br)C1 + O=C=O | loss of carbon dioxide | -11.3 |
| O=CC1CCCN1 + [H][H] → OCC1CCCN1 | hydrogenation of the C=O bond | -19.1 |
| O=CC1CCCN1 + O → OC(O)C1CCCN1 | hydration of the carbonyl group | -10.6 |
| O=CC1CCCN1 + CO → COC(O)C1CCCN1 | addition of methanol to the carbonyl group | -15.2 |
| O=CC1CCCN1 + CN → CN=CC1CCCN1 + O | imine formation with methylamine | -5.0 |
| O=CC1CCCN1 + ClCl → O=CC1CC(Cl)CN1 + Cl | chlorination of a saturated carbon | -30.9 |
| O=CC1CCCN1 + ClCl → O=CC1(Cl)CCCN1 + Cl | chlorination of a saturated carbon | -34.3 |
| O=CC1CCCN1 + NO → ON=CC1CCCN1 + O | oxime formation | -12.3 |
| O=CC1CCCN1 + C#N → N#CC(O)C1CCCN1 | addition of hydrogen cyanide to the carbonyl group | -17.0 |
| C#CC1CC(C(C)(C)C)CO1 + ClCl → C#CC1CC(C(C)(C)C)C(Cl)O1 + Cl | chlorination of a saturated carbon | -32.3 |
| C#CC1CC(C(C)(C)C)CO1 + [H][H] → C=CC1CC(C(C)(C)C)CO1 | hydrogenation of the C#C bond to C=C | -42.3 |
| C#CC1CC(C(C)(C)C)CO1 + C → C#CC1CC(C(C)C)CO1 + CC | exchange of groups with methane | 3.9 |
| C#CC1CC(C(C)(C)C)CO1 + ClCl → C#CC1OCC(C(C)(C)C)C1Cl + Cl | chlorination of a saturated carbon | -27.4 |
| C#CC1CC(C(C)(C)C)CO1 + C → C#C + CC1CC(C(C)(C)C)CO1 | exchange of groups with methane | 3.2 |
| C=CC1C=CC(c2ccc(C)cc2)C=C1 + C → C=C + Cc1ccc(C2C=CC(C)C=C2)cc1 | exchange of groups with methane | 4.7 |
| C=CC1C=CC(c2ccc(C)cc2)C=C1 + O → Cc1ccc(C2C=CC(C(C)O)C=C2)cc1 | addition of water to the C=C bond | -13.7 |
| C=CC1C=CC(c2ccc(C)cc2)C=C1 + BrBr → Cc1ccc(C2C=CC(C(Br)CBr)C=C2)cc1 | addition of bromine to the C=C bond | -29.8 |
| C=CC1C=CC(c2ccc(C)cc2)C=C1 + O[N+](=O)[O-] → C=CC1C=CC(c2ccc(C)cc2[N+](=O)[O-])C=C1 + O | nitration of the aromatic ring with nitric acid | -28.4 |
| C=CC1C=CC(c2ccc(C)cc2)C=C1 + [H][H] → C=CC1C=CC(c2ccc(C)cc2)CC1 | hydrogenation of the C=C bond | -27.3 |
| C=CC1C=CC(c2ccc(C)cc2)C=C1 + O[N+](=O)[O-] → C=CC1C=CC(c2ccc(C)c([N+](=O)[O-])c2)C=C1 + O | nitration of the aromatic ring with nitric acid | -29.3 |
| C=CC1C=CC(c2ccc(C)cc2)C=C1 + Cl → Cc1ccc(C2C=CC(CCCl)C=C2)cc1 | addition of hydrogen chloride to the C=C bond | -15.3 |
| C=CC1C=CC(c2ccc(C)cc2)C=C1 + [H][H] → CCC1C=CC(c2ccc(C)cc2)C=C1 | hydrogenation of the C=C bond | -30.7 |